Bonds broken and formed (computed, gas phase, 298.15 K, bond dissociation enthalpies in kcal/mol, ±0.5 kcal/mol)

CC(=S)c1ccc(C)cc1 + hydrogen chloride (Cl) -> Cc1ccc(C(=S)CCl)cc1 + hydrogen ([H][H]); broken C-H in CC(=S)c1ccc(C)cc1 85.2, Cl-H in hydrogen chloride (Cl) 103.0; formed C-Cl in Cc1ccc(C(=S)CCl)cc1 65.3, H-H in hydrogen ([H][H]) 104.1; ΔH 188.2 - 169.4 = 18.8 kcal/mol